# Electron affinities of radicals (computed, isolated molecules, 298.15 K, from a machine-learned potential, ±2 kJ/mol)

| radical | anion | electron affinity (kJ/mol) |
| --- | --- | --- |
| C=CC(=O)[CH]c1ccc(F)cc1 | C=CC(=O)[CH-]c1ccc(F)cc1 | 228.5 |
| C=CC(=O)[CH]c1ccc([N+](=O)[O-])cc1 | C=CC(=O)[CH-]c1ccc([N+](=O)[O-])cc1 | 289.1 |
| C=CC(=O)[CH]c1ccccc1 | C=CC(=O)[CH-]c1ccccc1 | 220.9 |